Electron affinities of radicals, computed (isolated molecules, 298.15 K, ±0.02 eV)

radical: anion, electron affinity (eV)
[NH]Cc1ccc2c(C(F)(F)F)c[nH]c2c1: [NH-]Cc1ccc2c(C(F)(F)F)c[nH]c2c1, 1.192
NCc1ccc2c(c1)[N]C=C2C(F)(F)F: NCc1ccc2c(C(F)(F)F)c[n-]c2c1, 3.172
[CH2]C(=O)Oc1ccc2cccc(O)c2c1: [CH2-]C(=O)Oc1ccc2cccc(O)c2c1, 2.389
CC(=O)Oc1ccc2cccc([O])c2c1: CC(=O)Oc1ccc2cccc([O-])c2c1, 2.461
CC(C)(C)COC(=O)[C](N)C(N)=O: CC(C)(C)COC(=O)[C-](N)C(N)=O, 1.712
CC(C)(C)COC(=O)C(N)C([NH])=O: CC(C)(C)COC(=O)C(N)C([NH-])=O, 3.425
[CH2]C(=O)Oc1cscc1C(C)=O: [CH2-]C(=O)Oc1cscc1C(C)=O, 2.478
[CH2]C(=O)c1cscc1OC(C)=O: [CH2-]C(=O)c1cscc1OC(C)=O, 2.285
O=[N+]([O-])C1CC([S])CO1: O=[N+]([O-])C1CC([S-])CO1, 2.775
O=C([N]CCO)OCO: O=C([N-]CCO)OCO, 3.348
[O]CCNC(=O)OCO: O=C(NCC[O-])OCO, 2.623